Bond strengths, computed (isolated molecules, 298.15 K, from a machine-learned potential, ±0.5 kcal/mol)

C=CCNC(=O)OCC1CC1

bond: radicals formed | bond dissociation enthalpy (kcal/mol)
C-H: C=C[CH]NC(=O)OCC1CC1 + hydrogen atom, [H] | 79.3
C-N: allyl radical, [CH2]C=C + [NH]C(=O)OCC1CC1 | 81.2
C-O: C=CCNC([O])=O + [CH2]C1CC1 | 86.9
C-C: vinyl radical, [CH]=C + [CH2]NC(=O)OCC1CC1 | 93.8
C-H: C=CCNC(=O)O[CH]C1CC1 + hydrogen atom, [H] | 96.5
C-C: [CH2]OC(=O)NCC=C + [CH]1CC1 | 98.6
C-O: C=CCN[C]=O + [O]CC1CC1 | 99.1
C-N: C=CC[NH] + O=[C]OCC1CC1 | 101.5
C-H: C=CCNC(=O)OC[C]1CC1 + hydrogen atom, [H] | 107.1
N-H: C=CC[N]C(=O)OCC1CC1 + hydrogen atom, [H] | 107.7
C-H: C=CCNC(=O)OCC1[CH]C1 + hydrogen atom, [H] | 109.1
C-H: C=[C]CNC(=O)OCC1CC1 + hydrogen atom, [H] | 109.5
C-H: [CH]=CCNC(=O)OCC1CC1 + hydrogen atom, [H] | 111.1

C=CCNC(=O)OCC=O

C-H: C=C[CH]NC(=O)OCC=O + hydrogen atom, [H] | 80.0
C-O: C=CCNC([O])=O + [CH2]C=O | 80.4
C-C: [CH2]OC(=O)NCC=C + formyl radical, [CH]=O | 81.2
C-N: allyl radical, [CH2]C=C + [NH]C(=O)OCC=O | 82.0
C-H: C=CCNC(=O)O[CH]C=O + hydrogen atom, [H] | 87.6
C-H: C=CCNC(=O)OC[C]=O + hydrogen atom, [H] | 89.3
C-C: vinyl radical, [CH]=C + [CH2]NC(=O)OCC=O | 94.7
C-O: C=CCN[C]=O + [O]CC=O | 99.7
C-N: C=CC[NH] + O=[C]OCC=O | 104.2
N-H: C=CC[N]C(=O)OCC=O + hydrogen atom, [H] | 108.1
C-H: C=[C]CNC(=O)OCC=O + hydrogen atom, [H] | 109.8
C-H: [CH]=CCNC(=O)OCC=O + hydrogen atom, [H] | 111.1

C=CCNC(=O)OCCN

C-H: C=C[CH]NC(=O)OCCN + hydrogen atom, [H] | 79.3
C-N: allyl radical, [CH2]C=C + [NH]C(=O)OCCN | 81.1
C-C: [CH2]OC(=O)NCC=C + [CH2]N | 82.6
C-N: [CH2]COC(=O)NCC=C + amino radical, [NH2] | 86.9
C-H: C=CCNC(=O)OC[CH]N + hydrogen atom, [H] | 88.8
C-O: C=CCNC([O])=O + [CH2]CN | 90.2
C-C: vinyl radical, [CH]=C + [CH2]NC(=O)OCCN | 94.1
C-H: C=CCNC(=O)O[CH]CN + hydrogen atom, [H] | 99.0
C-O: C=CCN[C]=O + NCC[O] | 99.1
N-H: C=CCNC(=O)OCC[NH] + hydrogen atom, [H] | 100.6
C-N: C=CC[NH] + NCCO[C]=O | 101.5
N-H: C=CC[N]C(=O)OCCN + hydrogen atom, [H] | 107.8
C-H: C=[C]CNC(=O)OCCN + hydrogen atom, [H] | 109.1
C-H: [CH]=CCNC(=O)OCCN + hydrogen atom, [H] | 111.7